## Calculated heats of reaction (gas phase, 298.15 K, machine-learned potential, ±3 kJ/mol)

reaction: ΔH (kJ/mol)
COP(=O)(O)OCB(O)O + ClCl (chlorine) -> O=P(O)(OCCl)OCB(O)O + Cl (hydrogen chloride): -88
COP(=O)(O)OCB(O)O + O (water) -> CO (methanol) + O=P(O)(O)OCB(O)O: 16
COP(=O)(O)OCB(O)O + ClCl (chlorine) -> COP(=O)(O)OC(Cl)B(O)O + Cl (hydrogen chloride): -120
COP(=O)(O)OCB(O)O + O (water) -> COP(=O)(O)O (methyl phosphate) + OCB(O)O: 11
COP(=O)(O)OCC(C)=O + CN (methylamine) -> CN=C(C)COP(=O)(O)OC + O (water): -13
COP(=O)(O)OCC(C)=O + C#N (hydrogen cyanide) -> COP(=O)(O)OCC(C)(O)C#N: -49
COP(=O)(O)OCC(C)=O + O (water) -> CC(=O)CO + COP(=O)(O)O (methyl phosphate): 11
COP(=O)(O)OCC(C)=O + C (methane) -> CC=O (acetaldehyde) + CCOP(=O)(O)OC: 42
COP(=O)(O)OCC(C)=O + [H][H] (hydrogen) -> COP(=O)(O)OCC(C)O: -69
COP(=O)(O)OCC(C)=O + O (water) -> CC(=O)COP(=O)(O)O + CO (methanol): 12
COP(=O)(O)OCC(C)=O + CO (methanol) -> COC(C)(O)COP(=O)(O)OC: -39
COP(=O)(O)OCC(C)=O + ClCl (chlorine) -> COP(=O)(O)OCC(=O)CCl + Cl (hydrogen chloride): -98
COP(=O)(O)OCC1CCC1 + O (water) -> COP(=O)(O)O (methyl phosphate) + OCC1CCC1 (hydroxymethylcyclobutane): 15
COP(=O)(O)OCC1CCC1 + ClCl (chlorine) -> COP(=O)(O)OCC1(Cl)CCC1 + Cl (hydrogen chloride): -137
COP(=O)(O)OCC1CCC1 + C (methane) -> CC1CCC1 (methylcyclobutane) + COP(=O)(O)OC: 25
COP(=O)(O)OCC1CCC1 + O (water) -> CO (methanol) + O=P(O)(O)OCC1CCC1: 12
COP(=O)(O)OCC1CCC1 + [H][H] (hydrogen) -> CCC(C)COP(=O)(O)OC: -149
COP(=O)(O)OCC1CCC1 + [H][H] (hydrogen) -> CCCCCOP(=O)(O)OC: -139
COP(=O)(O)OCC1CCC1 + ClCl (chlorine) -> COP(=O)(O)OC(Cl)C1CCC1 + Cl (hydrogen chloride): -136
COP(=O)(O)OCC=O + NO (hydroxylamine) -> COP(=O)(O)OCC=NO + O (water): -47
COP(=O)(O)OCC=O + O (water) -> COP(=O)(O)OCC(O)O: -42
COP(=O)(O)OCC=O + ClCl (chlorine) -> O=CCOP(=O)(O)OCCl + Cl (hydrogen chloride): -111
COP(=O)(O)OCC=O + C (methane) -> C=O (formaldehyde) + CCOP(=O)(O)OC: 41
COP(=O)(O)OCC=O + OO (hydrogen peroxide) -> COP(=O)(O)OCC(=O)O + O (water): -369
COP(=O)(O)OCC=O + CO (methanol) -> COC(O)COP(=O)(O)OC: -51
COP(=O)(O)OCC=O + O (water) -> CO (methanol) + O=CCOP(=O)(O)O: 13
COP(=O)(O)OCC=O + C#N (hydrogen cyanide) -> COP(=O)(O)OCC(O)C#N: -60
COP(=O)(O)OCCC#N + ClCl (chlorine) -> COP(=O)(O)OC(Cl)CC#N + Cl (hydrogen chloride): -113
COP(=O)(O)OCCC#N + ClCl (chlorine) -> COP(=O)(O)OCC(Cl)C#N + Cl (hydrogen chloride): -87
COP(=O)(O)OCCC#N + O (water) -> CO (methanol) + N#CCCOP(=O)(O)O: 14
COP(=O)(O)OCCC#N + O (water) -> COP(=O)(O)OCCC(N)=O: -83
COP(=O)(O)OCCC#N + O (water) -> COP(=O)(O)O (methyl phosphate) + N#CCCO: 12
COP(=O)(O)OCCC#N + C (methane) -> CCC#N + COP(=O)(O)OC: 23
COP(=O)(O)OCCC#N + C (methane) -> C#N (hydrogen cyanide) + CCCOP(=O)(O)OC: 39
COP(=O)(O)OCCC(C)=O + C#N (hydrogen cyanide) -> COP(=O)(O)OCCC(C)(O)C#N: -30
COP(=O)(O)OCCC(C)=O + ClCl (chlorine) -> COP(=O)(O)OCC(Cl)C(C)=O + Cl (hydrogen chloride): -103
COP(=O)(O)OCCC(C)=O + NO (hydroxylamine) -> COP(=O)(O)OCCC(C)=NO + O (water): -40
COP(=O)(O)OCCC(C)=O + ClCl (chlorine) -> CC(=O)CCOP(=O)(O)OCCl + Cl (hydrogen chloride): -117
COP(=O)(O)OCCC(C)=O + O (water) -> CC(=O)CCO + COP(=O)(O)O (methyl phosphate): 19
COP(=O)(O)OCCC(C)=O + CO (methanol) -> COC(C)(O)CCOP(=O)(O)OC: -32
COP(=O)(O)OCCC(C)=O + O (water) -> CC(=O)CCOP(=O)(O)O + CO (methanol): 11
COP(=O)(O)OCCC(C)=O + C (methane) -> CC (ethane) + COP(=O)(O)OCCC=O: 51
COP(=O)(O)OCCF + ClCl (chlorine) -> COP(=O)(O)OC(Cl)CF + Cl (hydrogen chloride): -120
COP(=O)(O)OCCF + C (methane) -> CCOP(=O)(O)OC + CF (fluoromethane): 19
COP(=O)(O)OCCF + O (water) -> COP(=O)(O)O (methyl phosphate) + OCCF: 7
COP(=O)(O)OCCF + C (methane) -> CCF + COP(=O)(O)OC: 17
COP(=O)(O)OCCF + O (water) -> CO (methanol) + O=P(O)(O)OCCF: 11
COP(=O)(O)OCCF + ClCl (chlorine) -> COP(=O)(O)OCC(F)Cl + Cl (hydrogen chloride): -128
COP(=O)(O)OCCN + ClCl (chlorine) -> COP(=O)(O)OCC(N)Cl + Cl (hydrogen chloride): -126
COP(=O)(O)OCCN + C (methane) -> CCOP(=O)(O)OC + CN (methylamine): 38
COP(=O)(O)OCCN + C (methane) -> CCN (ethylamine) + COP(=O)(O)OC: 45
COP(=O)(O)OCCN + O (water) -> COP(=O)(O)O (methyl phosphate) + NCCO (ethanolamine): 25
COP(=O)(O)OCCN + O (water) -> CO (methanol) + NCCOP(=O)(O)O: 9
COP(=O)(O)OCCN + ClCl (chlorine) -> COP(=O)(O)OC(Cl)CN + Cl (hydrogen chloride): -112
COP(=O)(O)OCCc1ccccc1 + ClCl (chlorine) -> O=P(O)(OCCl)OCCc1ccccc1 + Cl (hydrogen chloride): -121
COP(=O)(O)OCCc1ccccc1 + O (water) -> CO (methanol) + O=P(O)(O)OCCc1ccccc1: 10
COP(=O)(O)OCCc1ccccc1 + O[N+](=O)[O-] (nitric acid) -> COP(=O)(O)OCCc1cccc([N+](=O)[O-])c1 + O (water): -135
COP(=O)(O)OCCc1ccccc1 + ClCl (chlorine) -> COP(=O)(O)OCCc1ccccc1Cl + Cl (hydrogen chloride): -125
COP(=O)(O)OCCc1ccccc1 + O[N+](=O)[O-] (nitric acid) -> COP(=O)(O)OCCc1ccccc1[N+](=O)[O-] + O (water): -126
COP(=O)(O)OCCc1ccccc1 + O (water) -> COP(=O)(O)O (methyl phosphate) + OCCc1ccccc1 ((2-hydroxyethyl)benzene): 14
COP(=O)(O)OCCc1ccccc1 + ClCl (chlorine) -> COP(=O)(O)OCCc1ccc(Cl)cc1 + Cl (hydrogen chloride): -123
COP(=O)(O)OCCc1ccccc1 + C (methane) -> CCOP(=O)(O)OC + Cc1ccccc1 (toluene): 16
COP(=O)(O)OCN + O (water) -> CO (methanol) + NCOP(=O)(O)O: 13
COP(=O)(O)OCN + ClCl (chlorine) -> COP(=O)(O)OC(N)Cl + Cl (hydrogen chloride): -128
COP(=O)(O)OCN + O (water) -> COP(=O)(O)O (methyl phosphate) + NCO: 14
COP(=O)(O)OCN + ClCl (chlorine) -> NCOP(=O)(O)OCCl + Cl (hydrogen chloride): -120
COP(=O)(O)OCNC(C)=O + C (methane) -> CC (ethane) + COP(=O)(O)OCNC=O: 38
COP(=O)(O)OCNC(C)=O + O (water) -> CC(=O)NCOP(=O)(O)O + CO (methanol): 6
COP(=O)(O)OCNC(C)=O + ClCl (chlorine) -> COP(=O)(O)OC(Cl)NC(C)=O + Cl (hydrogen chloride): -116
COP(=O)(O)OCNC(C)=O + ClCl (chlorine) -> CC(=O)NCOP(=O)(O)OCCl + Cl (hydrogen chloride): -131
COP(=O)(O)OCNC(C)=O + O (water) -> CC(=O)O (acetic acid) + COP(=O)(O)OCN: 21
COP(=O)(O)OCNC(C)=O + O (water) -> CC(=O)NCO + COP(=O)(O)O (methyl phosphate): 12
COP(=O)(O)OCO + ClCl (chlorine) -> O=P(O)(OCO)OCCl + Cl (hydrogen chloride): -112
COP(=O)(O)OCO -> COP(=O)(O)OC=O + [H][H] (hydrogen): 51
COP(=O)(O)OCO + ClCl (chlorine) -> COP(=O)(O)OC(O)Cl + Cl (hydrogen chloride): -119
COP(=O)(O)OCO + O (water) -> COP(=O)(O)O (methyl phosphate) + OCO: 13
COP(=O)(O)OCO + O (water) -> CO (methanol) + O=P(O)(O)OCO: 14